Computed geometry (gas phase, Å, at the energy minimum)

**CS(=O)(=O)C/N=C/C1CCC1, C7H13NO2S**

Rotational constants (GHz): 2.231, 0.464, 0.456

24
CS(=O)(=O)C/N=C/C1CCC1
C 1.73 -1.74 -1.97
S 2.22 -1.78 -0.28
O 2.64 -0.47 0.10
O 3.09 -2.91 -0.07
C 0.70 -2.14 0.59
N -0.27 -1.12 0.32
C -0.43 -0.24 1.22
C -1.31 0.95 1.03
C -2.02 1.17 -0.31
C -1.69 2.67 -0.19
C -0.58 2.31 0.82
H 2.62 -1.47 -2.53
H 1.38 -2.73 -2.26
H 0.95 -0.99 -2.08
H 0.36 -3.11 0.25
H 1.01 -2.21 1.64
H 0.11 -0.30 2.17
H -2.00 1.03 1.87
H -3.07 0.87 -0.39
H -1.46 0.69 -1.12
H -1.39 3.20 -1.10
H -2.50 3.22 0.28
H 0.38 2.15 0.33
H -0.45 2.95 1.69

**CS(=O)(=O)C/N=C\C1CCC1, C7H13NO2S**

Rotational constants (GHz): 2.109, 0.533, 0.496

24
CS(=O)(=O)C/N=C\C1CCC1
C 0.66 -1.41 -3.20
S 1.20 -0.06 -2.20
O 0.06 0.77 -1.92
O 2.38 0.51 -2.78
C 1.69 -0.86 -0.67
N 0.60 -1.62 -0.11
C -0.21 -1.05 0.68
C -0.27 0.35 1.18
C -0.57 0.55 2.69
C -1.50 1.73 2.31
C -1.58 1.13 0.89
H 1.50 -2.06 -3.40
H 0.29 -0.97 -4.13
H -0.13 -1.93 -2.68
H 2.52 -1.51 -0.93
H 2.06 -0.03 -0.07
H -1.02 -1.69 1.05
H 0.58 0.95 0.87
H -1.14 -0.29 3.08
H 0.27 0.75 3.35
H -2.42 1.84 2.87
H -0.96 2.67 2.30
H -2.42 0.44 0.80
H -1.57 1.79 0.03

**CCOc1cc(N(C)c2ccnnc2)nnn1, C10H12N6O**

Rotational constants (GHz): 0.806, 0.268, 0.210

29
CCOc1cc(N(C)c2ccnnc2)nnn1
C -0.61 3.00 -4.07
C 0.51 2.30 -3.35
O -0.08 1.64 -2.22
C 0.73 0.93 -1.44
C 0.17 0.27 -0.35
C 1.07 -0.45 0.41
N 0.73 -1.18 1.54
C 1.63 -2.24 1.99
C -0.56 -1.15 2.07
C -1.22 -2.30 2.47
C -2.49 -2.14 3.02
N -3.09 -0.97 3.20
N -2.44 0.14 2.85
C -1.24 0.05 2.31
N 2.38 -0.52 0.07
N 2.82 0.13 -0.97
N 2.03 0.87 -1.73
H -1.09 3.73 -3.42
H -1.36 2.29 -4.40
H -0.22 3.52 -4.94
H 1.27 3.00 -3.00
H 1.00 1.56 -3.98
H -0.89 0.32 -0.17
H 2.65 -1.88 1.93
H 1.54 -3.14 1.39
H 1.39 -2.47 3.03
H -0.79 -3.28 2.34
H -3.06 -3.00 3.34
H -0.77 1.00 2.07

**C=C(C)C[C@@H](CN)C(=O)OC, C8H15NO2**

Rotational constants (GHz): 1.634, 0.696, 0.546

26
C=C(C)C[C@@H](CN)C(=O)OC
C -0.15 1.61 2.56
C -0.85 0.95 1.64
C -2.26 1.33 1.28
C -0.26 -0.21 0.90
C 0.02 0.11 -0.58
C 1.03 1.25 -0.75
N 2.29 0.94 -0.08
C 0.49 -1.12 -1.32
O 1.55 -1.26 -1.87
O -0.45 -2.09 -1.30
C -0.07 -3.29 -1.98
H 0.87 1.33 2.80
H -0.58 2.45 3.10
H -2.35 1.60 0.23
H -2.60 2.17 1.88
H -2.93 0.49 1.45
H -0.94 -1.06 0.94
H 0.68 -0.51 1.37
H -0.92 0.41 -1.06
H 1.14 1.45 -1.82
H 0.61 2.14 -0.29
H 2.80 0.27 -0.64
H 2.86 1.77 -0.02
H -0.92 -3.96 -1.87
H 0.82 -3.72 -1.53
H 0.12 -3.08 -3.03

**OB(O)c1noc2c1CCCO2, C6H8BNO4**

Rotational constants (GHz): 1.893, 0.665, 0.501

20
OB(O)c1noc2c1CCCO2
O -2.74 -0.16 1.46
B -2.34 1.06 1.02
O -3.13 2.15 1.19
C -0.95 1.17 0.30
N -0.60 2.37 -0.11
O 0.66 2.23 -0.72
C 0.99 0.94 -0.64
C 0.04 0.20 -0.01
C 0.17 -1.28 0.13
C 1.28 -1.71 -0.83
C 2.48 -0.78 -0.76
O 2.15 0.57 -1.17
H -3.60 -0.12 1.88
H -2.72 2.94 0.83
H 0.43 -1.55 1.16
H -0.77 -1.78 -0.10
H 1.62 -2.72 -0.61
H 0.90 -1.71 -1.86
H 2.86 -0.73 0.26
H 3.27 -1.08 -1.43

**CC(C)c1cccnc1OP(=O)(O)O, C8H12NO4P**

Rotational constants (GHz): 0.944, 0.471, 0.357

26
CC(C)c1cccnc1OP(=O)(O)O
C -1.25 -1.69 1.37
C -0.91 -0.20 1.38
C -2.00 0.59 2.09
C -0.65 0.28 -0.03
C -1.56 1.01 -0.78
C -1.26 1.39 -2.09
C -0.04 1.03 -2.61
N 0.86 0.33 -1.91
C 0.56 -0.02 -0.67
O 1.47 -0.74 0.04
P 3.05 -0.80 -0.27
O 3.71 -1.76 0.59
O 3.15 -1.02 -1.80
O 3.51 0.70 -0.06
H -0.46 -2.27 0.90
H -1.37 -2.06 2.39
H -2.18 -1.86 0.83
H 0.02 -0.07 1.93
H -2.07 0.27 3.13
H -2.98 0.43 1.63
H -1.79 1.66 2.08
H -2.52 1.28 -0.35
H -1.97 1.95 -2.68
H 0.25 1.29 -3.62
H 2.42 -0.51 -2.23
H 4.00 0.79 0.76